## Calculated enthalpies of homolysis (isolated molecules, 298.15 K, machine-learned potential, ±0.6 kcal/mol)

### C#CCOC(=O)NCBr

bond: radicals formed, enthalpy of homolysis (kcal/mol)
C-C: [C]#C + [CH2]OC(=O)NCBr, 121.2
C-O: C#C[CH2] + [O]C(=O)NCBr, 76.2
C-O: C#CC[O] + O=[C]NCBr, 101.1
C-N: C#CCO[C]=O + [NH]CBr, 102.2
C-N: C#CCOC([NH])=O + [CH2]Br, 96.9
C-Br: C#CCOC(=O)N[CH2] + [Br], 65.1
C-H: [C]#CCOC(=O)NCBr + [H], 133.7
C-H: C#C[CH]OC(=O)NCBr + [H], 87.5
N-H: C#CCOC(=O)[N]CBr + [H], 109.9
C-H: C#CCOC(=O)N[CH]Br + [H], 96.7

### CC(=O)NCC=Cc1cccc(CO)c1

C-C: [CH3] + O=[C]NCC=Cc1cccc(CO)c1, 91.1
C-N: C[C]=O + [NH]CC=Cc1cccc(CO)c1, 100.5
C-N: CC([NH])=O + [CH2]C=Cc1cccc(CO)c1, 79.6
C-C: [CH2]NC(C)=O + [CH]=Cc1cccc(CO)c1, 98.7
C-C: [CH]=CCNC(C)=O + OCc1c[c]ccc1, 119.8
C-C: CC(=O)NCC=Cc1c[c]ccc1 + [CH2]O, 102.3
C-O: [CH2]c1cccc(C=CCNC(C)=O)c1 + [OH], 84.7
C-H: [CH2]C(=O)NCC=Cc1cccc(CO)c1 + [H], 99.1
N-H: CC(=O)[N]CC=Cc1cccc(CO)c1 + [H], 109.3
C-H: CC(=O)N[CH]C=Cc1cccc(CO)c1 + [H], 78.8
C-H: CC(=O)NC[C]=Cc1cccc(CO)c1 + [H], 108.6
C-H: CC(=O)NCC=[C]c1cccc(CO)c1 + [H], 102.9
C-H: CC(=O)NCC=Cc1[c]ccc(CO)c1 + [H], 113.1
C-H: CC(=O)NCC=Cc1c[c]cc(CO)c1 + [H], 112.4
C-H: CC(=O)NCC=Cc1cc[c]c(CO)c1 + [H], 112.6
C-H: CC(=O)NCC=Cc1cccc([CH]O)c1 + [H], 82.0
O-H: CC(=O)NCC=Cc1cccc(C[O])c1 + [H], 108.2
C-H: CC(=O)NCC=Cc1[c]c(CO)ccc1 + [H], 112.2

### COC(=O)c1cccc(S(=O)(=O)NCSC)c1

C-O: [CH3] + CSCNS(=O)(=O)c1cccc(C([O])=O)c1, 88.9
C-O: C[O] + CSCNS(=O)(=O)c1cccc([C]=O)c1, 101.7
C-C: CO[C]=O + CSCNS(=O)(=O)c1c[c]ccc1, 107.7
C-S: COC(=O)c1c[c]ccc1 + CSCN[S](=O)=O, 85.1
N-S: COC(=O)c1cccc([S](=O)=O)c1 + CSC[NH], 74.3
C-N: COC(=O)c1cccc(S([NH])(=O)=O)c1 + [CH2]SC, 82.5
C-S: [CH2]NS(=O)(=O)c1cccc(C(=O)OC)c1 + C[S], 69.0
C-S: COC(=O)c1cccc(S(=O)(=O)NC[S])c1 + [CH3], 75.7
C-H: [CH2]OC(=O)c1cccc(S(=O)(=O)NCSC)c1 + [H], 99.5
C-H: COC(=O)c1[c]ccc(S(=O)(=O)NCSC)c1 + [H], 114.4
C-H: COC(=O)c1c[c]cc(S(=O)(=O)NCSC)c1 + [H], 113.5
C-H: COC(=O)c1cc[c]c(S(=O)(=O)NCSC)c1 + [H], 114.6
N-H: COC(=O)c1cccc(S(=O)(=O)[N]CSC)c1 + [H], 101.7
C-H: COC(=O)c1cccc(S(=O)(=O)N[CH]SC)c1 + [H], 91.6
C-H: [CH2]SCNS(=O)(=O)c1cccc(C(=O)OC)c1 + [H], 95.5
C-H: COC(=O)c1[c]c(S(=O)(=O)NCSC)ccc1 + [H], 114.9

### OCc1nc(O)cc(-c2ccccc2)n1

C-O: [OH] + [CH2]c1nc(O)cc(-c2ccccc2)n1, 86.3
C-C: [CH2]O + Oc1cc(-c2ccccc2)n[c]n1, 100.4
C-O: OCc1n[c]cc(-c2ccccc2)n1 + [OH], 116.8
C-C: OCc1n[c]cc(O)n1 + [c]1ccccc1, 116.3
O-H: [O]Cc1nc(O)cc(-c2ccccc2)n1 + [H], 109.2
C-H: O[CH]c1nc(O)cc(-c2ccccc2)n1 + [H], 80.6
O-H: [O]c1cc(-c2ccccc2)nc(CO)n1 + [H], 102.7
C-H: OCc1nc(O)[c]c(-c2ccccc2)n1 + [H], 115.5
C-H: OCc1nc(O)cc(-c2[c]cccc2)n1 + [H], 111.9
C-H: OCc1nc(O)cc(-c2c[c]ccc2)n1 + [H], 112.9
C-H: OCc1nc(O)cc(-c2cc[c]cc2)n1 + [H], 113.0

### COC(=O)CNS(=O)(=O)CCl

C-O: [CH3] + [O]C(=O)CNS(=O)(=O)CCl, 91.0
C-O: C[O] + O=[C]CNS(=O)(=O)CCl, 102.6
C-C: CO[C]=O + [CH2]NS(=O)(=O)CCl, 88.8
C-N: [CH2]C(=O)OC + [NH]S(=O)(=O)CCl, 86.8
N-S: COC(=O)C[NH] + O=[S](=O)CCl, 76.8
C-S: COC(=O)CN[S](=O)=O + [CH2]Cl, 68.7
C-Cl: [CH2]S(=O)(=O)NCC(=O)OC + [Cl], 82.2
C-H: [CH2]OC(=O)CNS(=O)(=O)CCl + [H], 100.3
C-H: COC(=O)[CH]NS(=O)(=O)CCl + [H], 86.9
N-H: COC(=O)C[N]S(=O)(=O)CCl + [H], 105.8
C-H: COC(=O)CNS(=O)(=O)[CH]Cl + [H], 97.6

### NC(=O)c1ccccc1

C-N: [NH2] + O=[C]c1ccccc1, 97.9
C-C: N[C]=O + [c]1ccccc1, 100.4
N-H: [NH]C(=O)c1ccccc1 + [H], 110.4
C-H: NC(=O)c1[c]cccc1 + [H], 110.8
C-H: NC(=O)c1c[c]ccc1 + [H], 112.9
C-H: NC(=O)c1cc[c]cc1 + [H], 112.9